## Acidities (calculated, gas phase, 298.15 K, ±2 kJ/mol)

### CC(=O)NCN=CCC=O

ion formed	atom	deprotonation enthalpy (kJ/mol)
CC(=O)NCN=C[CH-]C=O	C	1409
CC(=O)[N-]CN=CCC=O	N	1474
[CH2-]C(=O)NCN=CCC=O	C	1534

### O=C(O)c1nc(C(F)(F)F)co1

ion formed	atom	deprotonation enthalpy (kJ/mol)
O=C([O-])c1nc(C(F)(F)F)co1	O	1369